Acidities (computed, isolated molecules, 298.15 K, machine-learned potential, ±2 kJ/mol):

**CC(=O)NC1OC1c1ccc(N)cc1**

ion formed,atom,deprotonation enthalpy (kJ/mol)
CC(=O)[N-]C1OC1c1ccc(N)cc1,N,1470
CC(=O)NC1OC1c1ccc([NH-])cc1,N,1491
[CH2-]C(=O)NC1OC1c1ccc(N)cc1,C,1551

**CC(=O)OC1NC(=O)C1C1CC1**

ion formed,atom,deprotonation enthalpy (kJ/mol)
CC(=O)OC1[N-]C(=O)C1C1CC1,N,1459
[CH2-]C(=O)OC1NC(=O)C1C1CC1,C,1504
CC(=O)OC1NC(=O)[C-]1C1CC1,C,1534

**COC1CC(S(C)(=O)=O)OC1=O**

ion formed,atom,deprotonation enthalpy (kJ/mol)
[CH2-]S(=O)(=O)C1CC(OC)C(=O)O1,C,1482
CO[C-]1CC(S(C)(=O)=O)OC1=O,C,1485
COC1C[C-](S(C)(=O)=O)OC1=O,C,1504

**c1nnc2c[nH]cc2n1**

ion formed,atom,deprotonation enthalpy (kJ/mol)
c1nnc2c[n-]cc2n1,N,1378

**COCO[SiH2]c1ccc(N)cc1**

ion formed,atom,deprotonation enthalpy (kJ/mol)
COCO[SiH2]c1ccc([NH-])cc1,N,1487

**O=C(O)CC(=O)CB(O)O**

ion formed,atom,deprotonation enthalpy (kJ/mol)
O=C(O)CC(=O)[CH-]B(O)O,C,1355
O=C([O-])CC(=O)CB(O)O,O,1356
O=C(O)[CH-]C(=O)CB(O)O,C,1399

**CS(=O)(=O)C(O)C(=O)OCC(F)(F)F**

ion formed,atom,deprotonation enthalpy (kJ/mol)
CS(=O)(=O)[C-](O)C(=O)OCC(F)(F)F,C,1424
[CH2-]S(=O)(=O)C(O)C(=O)OCC(F)(F)F,C,1464